Conformers of CC(=O)OC/C(C)=N/O (computed, isolated molecules, atoms numbered as in the SMILES, hydrogens last, ±0.1 kcal/mol)

| conformer | shape | relative energy (kcal/mol) |
| --- | --- | --- |
| 1 | C1-C2-O4-C5 179°; C2-O4-C5-C6 174°; O4-C5-C6-C7 -58°; C6-N8-O9-H18 -179° | 0.00 |
| 2 | C1-C2-O4-C5 178°; C2-O4-C5-C6 103°; O4-C5-C6-C7 -64°; C6-N8-O9-H18 -180° | 0.01 |
| 3 | C1-C2-O4-C5 179°; C2-O4-C5-C6 101°; O4-C5-C6-C7 -62°; C6-N8-O9-H18 179° | 0.29 |
| 4 | C1-C2-O4-C5 178°; C2-O4-C5-C6 -85°; O4-C5-C6-C7 -48°; C6-N8-O9-H18 178° | 1.07 |